## Calculated heats of reaction (gas phase, 298.15 K, ±3 kJ/mol)

reaction: type; heat of reaction (kJ/mol)
- NN=Cc1ccco1 + [H][H] -> NNCc1ccco1: hydrogenation of the C=N bond; -59
- NN=Cc1ccco1 + ClCl -> NN=Cc1ccc(Cl)o1 + Cl: chlorination of the aromatic ring; -110
- NN=Cc1cccs1 + O[N+](=O)[O-] -> NN=Cc1sccc1[N+](=O)[O-] + O: nitration of the aromatic ring with nitric acid; -120
- NN=Cc1cccs1 + ClCl -> NN=Cc1ccc(Cl)s1 + Cl: chlorination of the aromatic ring; -107
- NN=Cc1ccncc1 + C -> C=NN + Cc1ccncc1: exchange of groups with methane; 36
- NN=Cc1ccncc1 + ClCl -> NN=Cc1ccnc(Cl)c1 + Cl: chlorination of the aromatic ring; -129
- C#CC=NO + [H][H] -> C=CC=NO: hydrogenation of the C#C bond to C=C; -190
- C#CC=NO + C -> C#CC + C=NO: exchange of groups with methane; 15